**Computed heats of reaction (isolated molecules, 298.15 K, from a machine-learned potential, ±0.03 eV)**

reaction: ΔH (eV), ΔG (eV), log10 K
- C1=C(c2cccs2)C1c1ccncc1 + hydrogen ([H][H]) ⇌ c1csc(C2CC2c2ccncc2)c1: -1.988, -1.577, 26.7
- C1=C(c2cccs2)C1c1ccncc1 + bromine (BrBr) ⇌ BrC1C(c2ccncc2)C1(Br)c1cccs1: -1.720, -1.201, 20.3
- C1=CC1C1CCC1 + hydrogen chloride (Cl) ⇌ ClC1CC1C1CCC1: -1.683, -1.209, 20.4
- C1=CC1C1CCC1 + hydrogen ([H][H]) ⇌ CCC(C)C1C=C1: -1.531, -1.213, 20.5
- C1=CC1Cc1ccccc1 + chlorine (ClCl) ⇌ Clc1ccccc1CC1C=C1 + hydrogen chloride (Cl): -1.310, -1.271, 21.5
- C1=CC1Cc1ccccc1 + chlorine (ClCl) ⇌ ClC1(Cc2ccccc2)C=C1 + hydrogen chloride (Cl): -1.526, -1.490, 25.2